**Conformers (computed, gas phase, atoms numbered as in the SMILES, hydrogens last, ±0.1 kcal/mol)**

**COC(=O)[C@@H](C[C@@H]1C[C@@](F)(S)[C@@H]1CN)Cn1ncnn1**

conformer  shape                                                                                      ΔE (kcal/mol)
1          C1-O2-C3-O4 -4°; O2-C3-C5-C6 142°; C3-C5-C6-C7 -65°; C5-C6-C7-C8 -65°; C8-C9-S11-H30 -59°  0.00
2          C1-O2-C3-O4 0°; O2-C3-C5-C6 -122°; C3-C5-C6-C7 68°; C5-C6-C7-C8 -70°; C8-C9-S11-H30 157°   0.89
3          C1-O2-C3-O4 1°; O2-C3-C5-C6 72°; C3-C5-C6-C7 -173°; C5-C6-C7-C8 174°; C8-C9-S11-H30 163°   2.03
4          C1-O2-C3-O4 3°; O2-C3-C5-C6 16°; C3-C5-C6-C7 178°; C5-C6-C7-C8 -85°; C8-C9-S11-H30 -59°    2.20
5          C1-O2-C3-O4 0°; O2-C3-C5-C6 77°; C3-C5-C6-C7 56°; C5-C6-C7-C8 -84°; C8-C9-S11-H30 164°     2.95

**COC(=O)[C@@H](C[C@@H]1C[C@](F)(S)[C@H]1CN)Cn1ncnn1**

conformer  shape                                                                                        ΔE (kcal/mol)
1          C1-O2-C3-O4 -4°; O2-C3-C5-C6 -180°; C3-C5-C6-C7 -177°; C5-C6-C7-C8 172°; C8-C9-S11-H30 63°   0.00
2          C1-O2-C3-O4 2°; O2-C3-C5-C6 101°; C3-C5-C6-C7 -61°; C5-C6-C7-C8 -64°; C8-C9-S11-H30 -152°    0.39
3          C1-O2-C3-O4 -5°; O2-C3-C5-C6 179°; C3-C5-C6-C7 -175°; C5-C6-C7-C8 165°; C8-C9-S11-H30 -153°  0.78
4          C1-O2-C3-O4 1°; O2-C3-C5-C6 63°; C3-C5-C6-C7 47°; C5-C6-C7-C8 175°; C8-C9-S11-H30 -160°      0.84
5          C1-O2-C3-O4 -1°; O2-C3-C5-C6 -116°; C3-C5-C6-C7 65°; C5-C6-C7-C8 -76°; C8-C9-S11-H30 60°     1.02

**FCNC(=S)NS**

conformer  shape                                                                  ΔE (kcal/mol)
1          F1-C2-N3-C4 -88°; C2-N3-C4-S5 -10°; N3-C4-N6-S7 -3°; C4-N6-S7-H12 89°  0.00
2          F1-C2-N3-C4 174°; C2-N3-C4-S5 -3°; N3-C4-N6-S7 1°; C4-N6-S7-H12 86°    2.18
3          F1-C2-N3-C4 76°; C2-N3-C4-S5 167°; N3-C4-N6-S7 176°; C4-N6-S7-H12 59°  3.48
4          F1-C2-N3-C4 83°; C2-N3-C4-S5 8°; N3-C4-N6-S7 179°; C4-N6-S7-H12 64°    4.90

**NC(=O)c1cc2ccc(Br)cc2o1**

conformer  shape                                ΔE (kcal/mol)
1          H14-N1-C2-O3 179°; N1-C2-C4-C5 180°  0.00
2          H14-N1-C2-O3 9°; N1-C2-C4-C5 -14°    3.82

**O=C(N[C@@]12CCCC[C@@H]1CCC2)c1cnn[nH]1**

conformer  shape                                                                                                               ΔE (kcal/mol)
1          O1-C2-N3-C4 -1°; C2-N3-C4-C5 -64°; O1-C2-C13-C14 -179°; N3 on C4 equatorial; C12 on C4 axial; C10 on C9 equatorial  0.00
2          O1-C2-N3-C4 0°; C2-N3-C4-C5 147°; O1-C2-C13-C14 179°; N3 on C4 equatorial; C12 on C4 axial; C10 on C9 equatorial    2.09
3          O1-C2-N3-C4 2°; C2-N3-C4-C5 -178°; O1-C2-C13-C14 179°                                                               2.89
4          O1-C2-N3-C4 4°; C2-N3-C4-C5 65°; O1-C2-C13-C14 -179°                                                                3.32
5          O1-C2-N3-C4 0°; C2-N3-C4-C5 61°; O1-C2-C13-C14 180°                                                                 3.96

**O=C(N[C@@]12CCCC[C@H]1CCC2)c1cnn[nH]1**

conformer  shape                                                                                                              ΔE (kcal/mol)
1          O1-C2-N3-C4 1°; C2-N3-C4-C5 64°; O1-C2-C13-C14 -180°; N3 on C4 axial; C12 on C4 equatorial; C10 on C9 equatorial   0.00
2          O1-C2-N3-C4 2°; C2-N3-C4-C5 150°; O1-C2-C13-C14 -177°; N3 on C4 axial; C12 on C4 equatorial; C10 on C9 equatorial  3.08
3          O1-C2-N3-C4 -4°; C2-N3-C4-C5 66°; O1-C2-C13-C14 27°; N3 on C4 axial; C12 on C4 equatorial; C10 on C9 equatorial    4.95
4          O1-C2-N3-C4 1°; C2-N3-C4-C5 64°; O1-C2-C13-C14 -179°                                                               5.66